## Bonds broken and formed (computed, isolated molecules, 298.15 K, bond dissociation enthalpies in kJ/mol, machine-learned potential, ±2 kJ/mol)

CC(C)N1CCCC1=O + Cl -> CC(C)Cl + O=C1CCCN1; broken C-N in CC(C)N1CCCC1=O 393.8, Cl-H in Cl 431.1; formed C-Cl in CC(C)Cl 356.8, N-H in O=C1CCCN1 451.9; ΔH 824.9 - 808.7 = 16.2 kJ/mol

CC1CC(=O)N(CN)C1 + BrBr -> CC1CC(=O)N(Br)C1 + NCBr; broken N-C in CC1CC(=O)N(CN)C1 378.8, Br-Br in BrBr 192.5; formed N-Br in CC1CC(=O)N(Br)C1 228.8, C-Br in NCBr 285.1; ΔH 571.3 - 513.9 = 57.4 kJ/mol